Calculated conformers (isolated molecules, atoms numbered as in the SMILES, hydrogens last, ±0.004 eV)

O=[N+]([O-])/C=C/C=N\c1ccc(C(F)(F)F)cc1:

| conformer | shape | ΔE (eV) |
| --- | --- | --- |
| 1 | O1-N2-C4-C5 -180°; C4-C5-C6-N7 -180°; C6-N7-C8-C9 -92°; C10-C11-C12-F13 152° | 0.000 |
| 2 | O1-N2-C4-C5 0°; C4-C5-C6-N7 180°; C6-N7-C8-C9 -91°; C10-C11-C12-F13 -31° | 0.001 |
| 3 | O1-N2-C4-C5 -4°; C4-C5-C6-N7 -31°; C6-N7-C8-C9 -72°; C10-C11-C12-F13 -79° | 0.127 |
| 4 | O1-N2-C4-C5 -176°; C4-C5-C6-N7 29°; C6-N7-C8-C9 71°; C10-C11-C12-F13 79° | 0.127 |
| 5 | O1-N2-C4-C5 -180°; C4-C5-C6-N7 4°; C6-N7-C8-C9 -94°; C10-C11-C12-F13 -28° | 0.132 |

O=[N+]([O-])/C=C\C=N\c1ccc(C(F)(F)F)cc1:

| conformer | shape | ΔE (eV) |
| --- | --- | --- |
| 1 | O1-N2-C4-C5 -8°; C4-C5-C6-N7 177°; C6-N7-C8-C9 -143°; C10-C11-C12-F13 -70° | 0.000 |
| 2 | O1-N2-C4-C5 4°; C4-C5-C6-N7 -177°; C6-N7-C8-C9 -39°; C10-C11-C12-F13 165° | 0.001 |
| 3 | O1-N2-C4-C5 170°; C4-C5-C6-N7 178°; C6-N7-C8-C9 39°; C10-C11-C12-F13 51° | 0.002 |

O=[N+]([O-])/C=C/C=N/c1ccc(F)cc1:

| conformer | shape | ΔE (eV) |
| --- | --- | --- |
| 1 | O1-N2-C4-C5 180°; C4-C5-C6-N7 -180°; C6-N7-C8-C9 -145° | 0.000 |
| 2 | O1-N2-C4-C5 180°; C4-C5-C6-N7 4°; C6-N7-C8-C9 -145° | 0.076 |

O=[N+]([O-])/C=C/C=N\c1ccc(F)cc1:

| conformer | shape | ΔE (eV) |
| --- | --- | --- |
| 1 | O1-N2-C4-C5 -1°; C4-C5-C6-N7 -176°; C6-N7-C8-C9 57° | 0.000 |
| 2 | O1-N2-C4-C5 176°; C4-C5-C6-N7 -28°; C6-N7-C8-C9 -70° | 0.145 |